Conformers of CN(C)CO[C@H]1CC[C@H]2OCCCC[C@H]2C[C@@H]1P(C)C (computed, isolated molecules, atoms numbered as in the SMILES, hydrogens last, ±0.4 kJ/mol)

| conformer | shape | energy above the lowest (kJ/mol) |
| --- | --- | --- |
| 1 | C1-N2-C4-O5 -68°; N2-C4-O5-C6 -92°; C4-O5-C6-C7 68°; C16-C17-P18-C19 155° | 0.00 |
| 2 | C1-N2-C4-O5 -63°; N2-C4-O5-C6 158°; C4-O5-C6-C7 68°; C16-C17-P18-C19 163° | 4.94 |
| 3 | C1-N2-C4-O5 -173°; N2-C4-O5-C6 173°; C4-O5-C6-C7 63°; C16-C17-P18-C19 153° | 5.28 |
| 4 | C1-N2-C4-O5 -172°; N2-C4-O5-C6 65°; C4-O5-C6-C7 72°; C16-C17-P18-C19 58° | 8.31 |
| 5 | C1-N2-C4-O5 64°; N2-C4-O5-C6 161°; C4-O5-C6-C7 66°; C16-C17-P18-C19 61° | 11.95 |